Electron affinities of radicals, computed (gas phase, 298.15 K, ±1.9 kJ/mol):

radical	anion	electron affinity (kJ/mol)
O=[N+]([O-])NCCC[S]	O=[N+]([O-])NCCC[S-]	276
[C]#CCCN(C)N=O	[C-]#CCCN(C)N=O	328